## Computed reaction energies (isolated molecules, 298.15 K, ±1.8 to 4 kJ/mol)

reaction	heat of reaction (kJ/mol)	Gibbs energy of reaction (kJ/mol)
CC=NC + ClCl (chlorine) ⇌ CC=NCCl + Cl (hydrogen chloride)	-117.3	-116.5
CC=NC + ClCl (chlorine) ⇌ CN=CCCl + Cl (hydrogen chloride)	-110.0	-109.1
CC#CC=CC=Cc1ccccc1 + BrBr (bromine) ⇌ CC#CC=CC(Br)C(Br)c1ccccc1	-82.9	-34.7
CC#CC=CC=Cc1ccccc1 + C=CC=C (1,3-butadiene) ⇌ CC#CC1CC=CCC1C=Cc1ccccc1	-131.6	-69.9
CC(=O)CC(C)C(C)C + CO (methanol) ⇌ COC(C)(O)CC(C)C(C)C	-28.1	30.9
CC(=O)CC(C)C(C)C + C (methane) ⇌ CC(C)=O (acetone) + CC(C)C(C)C	11.3	3.7